Computed bonds broken and formed (gas phase, 298.15 K, bond dissociation enthalpies in kJ/mol, ±2 kJ/mol)

CC(C)CN=CCN(C)C + BrBr -> CN(C)CBr + CC(C)CN=CBr: ΔH -57.7 kJ/mol
  broken: C-C in CC(C)CN=CCN(C)C 342.3, Br-Br in BrBr 192.5
  formed: C-Br in CN(C)CBr 289.7, C-Br in CC(C)CN=CBr 302.8